**Calculated geometry of COC(=O)c1cc(OC)cc(SC)c1, C10H12O3S (gas phase, Å, at the energy minimum)**

Rotational constants (GHz): 0.688, 0.425, 0.264

26
COC(=O)c1cc(OC)cc(SC)c1
C -2.8726 -3.5760 0.3518
O -2.2419 -2.2967 0.4620
C -1.0660 -2.2023 -0.1759
O -0.5723 -3.1157 -0.7916
C -0.4478 -0.8557 -0.0373
C 0.7873 -0.6569 -0.6645
C 1.3931 0.5846 -0.5575
O 2.5867 0.9050 -1.1184
C 3.2257 -0.1077 -1.8751
C 0.7822 1.6168 0.1648
C -0.4424 1.4063 0.7790
S -1.3021 2.6262 1.7066
C -0.2376 4.0623 1.5477
C -1.0664 0.1548 0.6779
H -3.0630 -3.8146 -0.6911
H -2.2403 -4.3473 0.7832
H -3.8019 -3.4884 0.9021
H 1.2240 -1.4775 -1.2102
H 2.6017 -0.4241 -2.7119
H 3.4634 -0.9718 -1.2534
H 4.1421 0.3345 -2.2501
H 1.2985 2.5631 0.2186
H -0.7420 4.8615 2.0848
H 0.7350 3.8882 2.0017
H -0.1226 4.3519 0.5057
H -2.0209 -0.0206 1.1513